Electron affinities of radicals, computed (gas phase, 298.15 K, ±2 kJ/mol)

radical: anion; electron affinity (kJ/mol)
- [NH]C(=O)C(Cl)CO: [NH-]C(=O)C(Cl)CO; 346
- NC(=O)[C](Cl)CO: NC(=O)[C-](Cl)CO; 195
- [CH2]C(=O)NC1CCCC1[N+](=O)[O-]: [CH2-]C(=O)NC1CCCC1[N+](=O)[O-]; 196
- CC(=O)[N]C1CCCC1[N+](=O)[O-]: CC(=O)[N-]C1CCCC1[N+](=O)[O-]; 310